Computed enthalpies of homolysis (gas phase, 298.15 K, some bonds left out, ±2 kJ/mol)

CN(C)c1cccc([N+](=O)[O-])n1

bond  radicals formed                        enthalpy of homolysis (kJ/mol)
C-N   [CH3] + C[N]c1cccc([N+](=O)[O-])n1     319
C-N   C[N]C + O=[N+]([O-])c1ccc[c]n1         417
C-H   [CH2]N(C)c1cccc([N+](=O)[O-])n1 + [H]  381
C-H   CN(C)c1[c]ccc([N+](=O)[O-])n1 + [H]    470
C-H   CN(C)c1c[c]cc([N+](=O)[O-])n1 + [H]    472
C-H   CN(C)c1cc[c]c([N+](=O)[O-])n1 + [H]    488
C-N   CN(C)c1ccc[c]n1 + O=[N+][O-]           283

NCC1CCCC(O[N+](=O)[O-])C1

bond  radicals formed                       enthalpy of homolysis (kJ/mol)
C-N   [NH2] + [CH2]C1CCCC(O[N+](=O)[O-])C1  361
C-C   [CH2]N + O=[N+]([O-])OC1C[CH]CCC1     342
C-O   NCC1C[CH]CCC1 + [O][N+](=O)[O-]       357
N-H   [NH]CC1CCCC(O[N+](=O)[O-])C1 + [H]    416
C-H   N[CH]C1CCCC(O[N+](=O)[O-])C1 + [H]    385
C-H   NC[C]1CCCC(O[N+](=O)[O-])C1 + [H]     409
C-H   NCC1[CH]CCC(O[N+](=O)[O-])C1 + [H]    416
C-H   NCC1C[CH]CC(O[N+](=O)[O-])C1 + [H]    415
C-H   NCC1CC[CH]C(O[N+](=O)[O-])C1 + [H]    421
C-H   NCC1[CH]C(O[N+](=O)[O-])CCC1 + [H]    422
N-O   NCC1CCCC([O])C1 + O=[N+][O-]          179

COc1ccc(C=O)cc1

bond  radicals formed            enthalpy of homolysis (kJ/mol)
C-O   [CH3] + [O]c1ccc(C=O)cc1   279
C-O   C[O] + O=Cc1cc[c]cc1       431
C-C   COc1cc[c]cc1 + [CH]=O      424
C-H   [CH2]Oc1ccc(C=O)cc1 + [H]  411
C-H   COc1[c]cc(C=O)cc1 + [H]    471
C-H   COc1c[c]c(C=O)cc1 + [H]    473
C-H   COc1ccc([C]=O)cc1 + [H]    380